**Conformers, computed (gas phase, atoms numbered as in the SMILES, hydrogens last, machine-learned potential, ±0.1 kcal/mol)**

CC(=O)Cc1cccc(OC(F)(F)F)c1:

conformer: shape | energy above the lowest (kcal/mol)
1: C1-C2-C4-C5 -78°; C2-C4-C5-C6 -70°; C8-C9-O10-C11 -92°; C9-O10-C11-F12 -61° | 0.00
2: C1-C2-C4-C5 -78°; C2-C4-C5-C6 -70°; C8-C9-O10-C11 171°; C9-O10-C11-F12 -56° | 0.32
3: C1-C2-C4-C5 -77°; C2-C4-C5-C6 -66°; C8-C9-O10-C11 2°; C9-O10-C11-F12 179° | 0.35
4: C1-C2-C4-C5 55°; C2-C4-C5-C6 -110°; C8-C9-O10-C11 178°; C9-O10-C11-F12 -179° | 0.65

CC(=O)Cc1cccc([Si](C)(C)C)c1:

1: C1-C2-C4-C5 -76°; C2-C4-C5-C6 116°; C8-C9-Si10-C11 0° | 0.00
2: C1-C2-C4-C5 -61°; C2-C4-C5-C6 -69°; C8-C9-Si10-C11 -3° | 0.17
3: C1-C2-C4-C5 75°; C2-C4-C5-C6 -113°; C8-C9-Si10-C11 158° | 0.18
4: C1-C2-C4-C5 -69°; C2-C4-C5-C6 -63°; C8-C9-Si10-C11 -150° | 0.27
5: C1-C2-C4-C5 166°; C2-C4-C5-C6 -114°; C8-C9-Si10-C11 177° | 1.16

CC(=O)Nc1cccc(C)c1:

1: C1-C2-N4-C5 179°; C2-N4-C5-C6 -179° | 0.00
2: C1-C2-N4-C5 178°; C2-N4-C5-C6 2° | 0.12
3: C1-C2-N4-C5 1°; C2-N4-C5-C6 132° | 2.27
4: C1-C2-N4-C5 1°; C2-N4-C5-C6 0° | 3.52

CC(=O)Nc1cccc([C@H]2CO2)c1:

1: C1-C2-N4-C5 177°; C2-N4-C5-C6 -1°; C8-C9-C10-C11 124° | 0.00
2: C1-C2-N4-C5 -180°; C2-N4-C5-C6 -3°; C8-C9-C10-C11 125° | 0.07
3: C1-C2-N4-C5 -177°; C2-N4-C5-C6 176°; C8-C9-C10-C11 -51° | 0.14
4: C1-C2-N4-C5 -177°; C2-N4-C5-C6 -2°; C8-C9-C10-C11 -47° | 0.63
5: C1-C2-N4-C5 180°; C2-N4-C5-C6 -171°; C8-C9-C10-C11 139° | 0.68